**Tautomers, calculated (isolated molecules, 298.15 K, ±2 kJ/mol)**

tautomer A,tautomer B,ΔH (A to B) (kJ/mol),ΔG (A to B) (kJ/mol),B at equilibrium (%)
N=C1C=CC(=C(N)C(O)O)C=C1,Nc1ccc(C(N)C(=O)O)cc1,-147,-146,>99
NC(=C(O)O)c1ccc(N)cc1,Nc1ccc(C(N)C(=O)O)cc1,-74,-75,>99
N=C(c1ccc(N)cc1)C(O)O,Nc1ccc(C(N)C(=O)O)cc1,-67,-66,>99
N=C1C=CC(C(N)=C(O)O)C=C1,Nc1ccc(C(N)C(=O)O)cc1,-182,-181,>99
CS(=O)CC(=O)COC(F)(F)F,CS(=O)C=C(O)COC(F)(F)F,10,11,1
CS(=O)CC(O)=COC(F)(F)F,CS(=O)C=C(O)COC(F)(F)F,-13,-14,>99